# Bond strengths of OCCCCC(Cl)Cl (computed, isolated molecules, 298.15 K, from a machine-learned potential, ±1.9 kJ/mol)

bond,radicals formed,bond dissociation enthalpy (kJ/mol)
C-O,[OH] + [CH2]CCCC(Cl)Cl,395.2
C-C,[CH2]O + [CH2]CCC(Cl)Cl,361.3
C-C,[CH2]CO + [CH2]CC(Cl)Cl,376.0
C-C,[CH2]CCO + [CH2]C(Cl)Cl,380.1
C-C,[CH2]CCCO + Cl[CH]Cl,369.9
C-Cl,OCCCC[CH]Cl + [Cl],335.3
O-H,[O]CCCCC(Cl)Cl + [H],439.7
C-H,O[CH]CCCC(Cl)Cl + [H],397.2
C-H,OC[CH]CCC(Cl)Cl + [H],415.9
C-H,OCC[CH]CC(Cl)Cl + [H],413.8
C-H,OCCC[CH]C(Cl)Cl + [H],415.8
C-H,OCCCC[C](Cl)Cl + [H],397.4